Bond dissociation enthalpy by substituent, calculated (isolated molecules, 298.15 K, ±0.5 kcal/mol)

substituent: molecule; product; bond dissociation enthalpy (kcal/mol)
H: O=C(O)C1CCNCC1; O=C(O)[C]1CCNCC1 + [H]; 90.0
ethynyl: C#CN1CCC(C(=O)O)CC1; C#CN1CC[C](C(=O)O)CC1 + [H]; 90.6
acetyl: CC(=O)N1CCC(C(=O)O)CC1; CC(=O)N1CC[C](C(=O)O)CC1 + [H]; 90.7
isopropyl: CC(C)N1CCC(C(=O)O)CC1; CC(C)N1CC[C](C(=O)O)CC1 + [H]; 90.7
methyl: CN1CCC(C(=O)O)CC1; CN1CC[C](C(=O)O)CC1 + [H]; 90.8
cyclopropyl: O=C(O)C1CCN(C2CC2)CC1; O=C(O)[C]1CCN(C2CC2)CC1 + [H]; 90.9
benzyl: O=C(O)C1CCN(Cc2ccccc2)CC1; O=C(O)[C]1CCN(Cc2ccccc2)CC1 + [H]; 90.9
aminomethyl: NCN1CCC(C(=O)O)CC1; NCN1CC[C](C(=O)O)CC1 + [H]; 90.9
amino: NN1CCC(C(=O)O)CC1; NN1CC[C](C(=O)O)CC1 + [H]; 91.0
mercapto: O=C(O)C1CCN(S)CC1; O=C(O)[C]1CCN(S)CC1 + [H]; 91.1
chloro: O=C(O)C1CCN(Cl)CC1; O=C(O)[C]1CCN(Cl)CC1 + [H]; 91.2
fluoro: O=C(O)C1CCN(F)CC1; O=C(O)[C]1CCN(F)CC1 + [H]; 91.2

isopropenyl: C=C(C)CC(=O)OCC; C=C(C)CC(=O)O[CH]C + [H]; 97.6
tert-butyl: CCOC(=O)CC(C)(C)C; C[CH]OC(=O)CC(C)(C)C + [H]; 97.6
methoxy: CCOC(=O)COC; C[CH]OC(=O)COC + [H]; 97.9
hydroxymethyl: CCOC(=O)CCO; C[CH]OC(=O)CCO + [H]; 98.1
formyl: CCOC(=O)CC=O; C[CH]OC(=O)CC=O + [H]; 98.2
acetamido: CCOC(=O)CNC(C)=O; C[CH]OC(=O)CNC(C)=O + [H]; 98.3
carbamoyl: CCOC(=O)CC(N)=O; C[CH]OC(=O)CC(N)=O + [H]; 98.3
trifluoromethyl: CCOC(=O)CC(F)(F)F; C[CH]OC(=O)CC(F)(F)F + [H]; 98.3
cyano: CCOC(=O)CC#N; C[CH]OC(=O)CC#N + [H]; 98.5
methylsulfonyl: CCOC(=O)CS(C)(=O)=O; C[CH]OC(=O)CS(C)(=O)=O + [H]; 98.5
peroxycarboxy: CCOC(=O)CC(=O)OO; C[CH]OC(=O)CC(=O)OO + [H]; 98.6
sulfooxy: CCOC(=O)COS(=O)(=O)O; C[CH]OC(=O)COS(=O)(=O)O + [H]; 99.1

ethynyl: C#CCOC(=O)C(O)C=O; C#C[CH2] + [O]C(=O)C(O)C=O; 76.1
formyl: O=CCOC(=O)C(O)C=O; [CH2]C=O + [O]C(=O)C(O)C=O; 82.2
acetyl: CC(=O)COC(=O)C(O)C=O; [CH2]C(C)=O + [O]C(=O)C(O)C=O; 84.7
chloro: O=CC(O)C(=O)OCCl; [O]C(=O)C(O)C=O + [CH2]Cl; 87.3
dimethylamino: CN(C)COC(=O)C(O)C=O; [CH2]N(C)C + [O]C(=O)C(O)C=O; 88.2
carbamoyl: NC(=O)COC(=O)C(O)C=O; [CH2]C(N)=O + [O]C(=O)C(O)C=O; 88.8
cyclopropyl: O=CC(O)C(=O)OCC1CC1; [O]C(=O)C(O)C=O + [CH2]C1CC1; 89.4
H: COC(=O)C(O)C=O; [CH3] + [O]C(=O)C(O)C=O; 89.4
methyl: CCOC(=O)C(O)C=O; [CH2]C + [O]C(=O)C(O)C=O; 91.7
ethyl: CCCOC(=O)C(O)C=O; [CH2]CC + [O]C(=O)C(O)C=O; 92.5
isopropyl: CC(C)COC(=O)C(O)C=O; [CH2]C(C)C + [O]C(=O)C(O)C=O; 92.8
aminomethyl: NCCOC(=O)C(O)C=O; [CH2]CN + [O]C(=O)C(O)C=O; 93.4